## Electron affinities of radicals (calculated, isolated molecules, 298.15 K, machine-learned potential, ±0.7 kcal/mol)

radical                                anion                                   electron affinity (kcal/mol)
CCn1ncnc1C(=O)N(CN)c1cnc2c(n1)CC[N]C2  CCn1ncnc1C(=O)N(CN)c1cnc2c(n1)CC[N-]C2  34.4